## Reaction energies (computed, isolated molecules, 298.15 K, ±3 kJ/mol)

| reaction | type | ΔH (kJ/mol) |
| --- | --- | --- |
| CC(Cl)C(C)C#N -> C=CC(C)C#N + Cl | reverse of the addition of hydrogen chloride to the C=C bond | 72.0 |
| CC(Br)C(C)C#N -> C=CC(C)C#N + Br | reverse of the addition of hydrogen bromide to the C=C bond | 78.9 |
| CC(O)CC(C#N)C(C)C -> C=CCC(C#N)C(C)C + O | reverse of the addition of water to the C=C bond | 53.1 |
| CC(C)C(C#N)CC(Br)CBr -> C=CCC(C#N)C(C)C + BrBr | reverse of the addition of bromine to the C=C bond | 122.8 |
| C=CCC(CCC(=O)O)C(N)=O -> C=CCC(C#N)CCC(=O)O + O | reverse of the addition of water to the C≡N bond | 76.4 |
| C=CCC(C#N)CC + O=C=O -> C=CCC(C#N)CCC(=O)O | reverse of the loss of carbon dioxide | 25.7 |
| C=CCC(C#N)c1ccc(OCCl)cc1 + Cl -> C=CCC(C#N)c1ccc(OC)cc1 + ClCl | reverse of the chlorination of a saturated carbon | 125.1 |
| C=CCC(C(N)=O)c1ccc(OC)cc1 -> C=CCC(C#N)c1ccc(OC)cc1 + O | reverse of the addition of water to the C≡N bond | 76.1 |